Bonds broken and formed, computed (gas phase, 298.15 K, bond dissociation enthalpies in kJ/mol, from a machine-learned potential, ±2 kJ/mol)

COC(=O)C1CCC(=O)C(Cc2ccccc2)C1 + hydrogen sulfide (S) → methanethiol (CS) + O=C(O)C1CCC(=O)C(Cc2ccccc2)C1: ΔH -21 kJ/mol
  broken: C-O in COC(=O)C1CCC(=O)C(Cc2ccccc2)C1 370, S-H in hydrogen sulfide (S) 380
  formed: C-S in methanethiol (CS) 311, O-H in O=C(O)C1CCC(=O)C(Cc2ccccc2)C1 460

COC(=O)C1CCC(=O)C(N)C1 + hydrogen chloride (Cl) → NCl + COC(=O)C1CCC(=O)CC1: ΔH 123 kJ/mol
  broken: N-C in COC(=O)C1CCC(=O)C(N)C1 331, Cl-H in hydrogen chloride (Cl) 431
  formed: N-Cl in NCl 256, C-H in COC(=O)C1CCC(=O)CC1 383

COC(=O)C1CCC(=O)C(OC(C)=O)C1 + methane (C) → methyl acetate (COC(C)=O) + COC(=O)C1CCC(=O)CC1: ΔH 27 kJ/mol
  broken: O-C in COC(=O)C1CCC(=O)C(OC(C)=O)C1 337, C-H in methane (C) 438
  formed: O-C in methyl acetate (COC(C)=O) 365, C-H in COC(=O)C1CCC(=O)CC1 383

COC1CC(C(=O)O)CCC1=O + hydrogen peroxide (OO) → O=C(O)O + COC1CC(O)CCC1=O: ΔH -277 kJ/mol
  broken: C-C in COC1CC(C(=O)O)CCC1=O 384, O-O in hydrogen peroxide (OO) 210
  formed: C-O in O=C(O)O 465, C-O in COC1CC(O)CCC1=O 406

COC1CC(C2CC2)CCC1=O + hydrogen sulfide (S) → mercaptocyclopropane (SC1CC1) + COC1CCCCC1=O: ΔH 28 kJ/mol
  broken: C-C in COC1CC(C2CC2)CCC1=O 414, S-H in hydrogen sulfide (S) 380
  formed: C-S in mercaptocyclopropane (SC1CC1) 349, C-H in COC1CCCCC1=O 417